A relaxed molecule, computed positions (Å). Atoms in no particular order

atom x y z
H1 -2.079 -3.793 1.141
N2 -0.009 2.712 -0.442
H3 -0.236 3.079 -1.358
H4 1.565 1.517 -1.301
H5 2.678 2.051 0.832
C6 -0.980 -2.340 0.001
H7 0.701 -3.074 -1.106
C8 -0.987 0.057 0.374
H9 -0.922 -4.488 0.005
H10 -1.458 0.942 0.777
H11 1.694 4.039 -0.299
C12 0.222 -2.199 -0.689
H13 -2.510 -1.278 1.067
C14 0.217 0.193 -0.317
H15 1.741 -0.861 -1.396
C16 -1.574 -1.191 0.528
C17 0.882 1.528 -0.444
H18 -2.437 -3.809 -0.581
C19 1.597 2.140 0.785
C20 -1.638 -3.682 0.151
C21 0.996 3.479 0.328
H22 0.578 4.140 1.084
H23 1.148 1.784 1.709
C24 0.809 -0.948 -0.850

SMILES: Cc1ccc([C@@H]2CCN2)cc1